# Calculated proton affinities of CN(C)CP(=O)(O)O (isolated molecules, 298.15 K, from a machine-learned potential, ±0.5 kcal/mol)

ion formed: atom | proton affinity (kcal/mol)
C[NH+](C)CP(=O)(O)O: N | 224.0